Proton affinities (computed, gas phase, 298.15 K, from a machine-learned potential, ±1.9 kJ/mol)

O=C(O)C(O)C(=O)O

ion formed: atom; proton affinity (kJ/mol)
O=C(O)C(O)C(O)=[OH+]: O; 795
O=C(O)C([OH2+])C(=O)O: O; 769

NC1CC(S)CCC1=O

[NH3+]C1CC(S)CCC1=O: N; 922
NC1CC(S)CCC1=[OH+]: O; 890
NC1CC([SH2+])CCC1=O: S; 789

CC(S)CCC=O

CC(S)CCC=[OH+]: O; 839
CC([SH2+])CCC=O: S; 823

N#CCNCC#N

N#CC[NH2+]CC#N: N; 801
N#CCNCC#[NH+]: N; 782

C=CC1COC(Br)C1

C=CC1C[OH+]C(Br)C1: O; 788